Bonds broken and formed (computed, gas phase, 298.15 K, bond dissociation enthalpies in kJ/mol, machine-learned potential, ±2 kJ/mol)

Nc1cncnc1S + Br -> NBr + Sc1ccncn1: ΔH 111.3 kJ/mol
  broken: N-C in Nc1cncnc1S 443.6, Br-H in Br 364.7
  formed: N-Br in NBr 217.8, C-H in Sc1ccncn1 479.2